Conformers of O=C[C@H](Cc1ccc(F)cc1)C(=O)O, computed (isolated molecules, atoms numbered as in the SMILES, hydrogens last, ±0.4 kJ/mol):

conformer: shape | energy above the lowest (kJ/mol)
- 1: O1-C2-C3-C4 -5°; C2-C3-C4-C5 166°; C3-C4-C5-C6 -83°; C2-C3-C12-O13 105°; C3-C12-O14-H23 178° | 0.0
- 2: O1-C2-C3-C4 -23°; C2-C3-C4-C5 -74°; C3-C4-C5-C6 86°; C2-C3-C12-O13 9°; C3-C12-O14-H23 -179° | 1.7
- 3: O1-C2-C3-C4 10°; C2-C3-C4-C5 77°; C3-C4-C5-C6 -94°; C2-C3-C12-O13 124°; C3-C12-O14-H23 179° | 1.8
- 4: O1-C2-C3-C4 -6°; C2-C3-C4-C5 171°; C3-C4-C5-C6 -76°; C2-C3-C12-O13 -82°; C3-C12-O14-H23 -177° | 4.6
- 5: O1-C2-C3-C4 -86°; C2-C3-C4-C5 -54°; C3-C4-C5-C6 -89°; C2-C3-C12-O13 150°; C3-C12-O14-H23 -178° | 4.8